## Calculated geometry (gas phase, Å, at the energy minimum)

32
C11H18BrNO
H -2.3389 0.5385 1.1894
H 2.6472 -0.2974 1.1193
C -1.0540 0.0209 -0.5233
N 3.0675 1.2634 -0.1904
H 0.2446 0.4324 1.1223
C 2.6610 -0.1237 0.0385
Br -1.5438 -4.1084 0.6801
H 2.0387 2.1852 1.3501
C -1.6833 -2.1227 0.7355
C -2.2766 0.6027 0.1081
H -3.2200 1.2933 -1.6465
C 2.0686 2.2314 0.2576
O -1.2262 -1.6500 1.9534
C -0.8760 -1.5343 -0.3985
H -1.7682 -2.0239 2.6529
H 1.3253 -0.2627 -1.6169
C 0.6474 -1.7724 -0.2407
C -3.2550 1.2054 -0.5682
H 3.2392 1.3970 -1.1796
H 3.4224 -0.7792 -0.3852
H 0.8657 -2.0659 0.7874
H -0.0450 2.7066 0.1625
H -1.2517 -2.0027 -1.3072
H 1.0031 -2.5663 -0.8941
C 0.6527 1.9924 -0.2809
C 0.2618 0.5631 0.0318
C 1.2830 -0.4166 -0.5299
H -4.1112 1.6288 -0.0628
H 2.4209 3.2271 -0.0098
H -1.0856 0.2512 -1.5931
H 0.6370 2.1481 -1.3651
H -2.7507 -1.9614 0.6032
SMILES: C=C[C@H]1[C@@H]2CCNC[C@H]2C[C@H]1[C@H](O)Br